Effects of one substituent (computed, gas phase, 298.15 K, machine-learned potential, ±0.02 eV)

Bond dissociation enthalpy

| substituent | molecule | product | bond dissociation enthalpy (eV) |
| --- | --- | --- | --- |
| cyclopropyl | C#CCC(=O)C1CC1 | C#C[CH2] + O=[C]C1CC1 | 3.131 |
| methyl | (2-oxopropyl)acetylene, C#CCC(C)=O | C#C[CH2] + C[C]=O | 3.093 |
| acetyl | C#CCC(=O)C(C)=O | C#C[CH2] + CC(=O)[C]=O | 3.071 |
| allyl | C#CCC(=O)CC=C | C#C[CH2] + C=CC[C]=O | 3.097 |
| formyl | C#CCC(=O)C=O | C#C[CH2] + O=[C]C=O | 3.037 |

| substituent | molecule | product | bond dissociation enthalpy (eV) |
| --- | --- | --- | --- |
| difluoromethyl | C=C(C)CC(O)(C#N)C(F)F | C=C(C)C[C](O)C(F)F + [C]#N | 4.719 |
| methylthio | C=C(C)CC(O)(C#N)SC | C=C(C)C[C](O)SC + [C]#N | 4.663 |
| nitro | C=C(C)CC(O)(C#N)[N+](=O)[O-] | C=C(C)C[C](O)[N+](=O)[O-] + [C]#N | 4.143 |
| silyl | C=C(C)CC(O)([SiH3])C#N | C=C(C)C[C](O)[SiH3] + [C]#N | 4.635 |
| methylsulfonyl | C=C(C)CC(O)(C#N)S(C)(=O)=O | C=C(C)C[C](O)S(C)(=O)=O + [C]#N | 4.590 |

Proton affinity

| substituent | molecule | product | proton affinity (eV) |
| --- | --- | --- | --- |
| hydroxy | CC(=O)c1ccnc(O)n1 | CC(=O)c1cc[nH+]c(O)n1 | 9.188 |
| tert-butyl | CC(=O)c1ccnc(C(C)(C)C)n1 | CC(=O)c1cc[nH+]c(C(C)(C)C)n1 | 9.511 |
| isopropyl | CC(=O)c1ccnc(C(C)C)n1 | CC(=O)c1cc[nH+]c(C(C)C)n1 | 9.437 |
| trifluoromethyl | CC(=O)c1ccnc(C(F)(F)F)n1 | CC(=O)c1cc[nH+]c(C(F)(F)F)n1 | 8.761 |
| cyclopropyl | CC(=O)c1ccnc(C2CC2)n1 | CC(=O)c1cc[nH+]c(C2CC2)n1 | 9.484 |